Conformers of OCC/C=C(/O)CCO, calculated (isolated molecules, atoms numbered as in the SMILES, hydrogens last, from a machine-learned potential, ±0.004 eV):

conformer: shape | ΔE (eV)
- 1: H10-O1-C2-C3 67°; O1-C2-C3-C4 64°; C2-C3-C4-C5 -119°; C4-C5-O6-H16 -3°; C4-C5-C7-C8 100°; hydrogen bond O9-H···O1 2.16 Å | 0.000
- 2: H10-O1-C2-C3 -54°; O1-C2-C3-C4 59°; C2-C3-C4-C5 -101°; C4-C5-O6-H16 -164°; C4-C5-C7-C8 124°; hydrogen bond O6-H···O9 1.89 Å | 0.011
- 3: H10-O1-C2-C3 -55°; O1-C2-C3-C4 62°; C2-C3-C4-C5 -100°; C4-C5-O6-H16 162°; C4-C5-C7-C8 -121°; hydrogen bond O6-H···O9 1.90 Å | 0.024
- 4: H10-O1-C2-C3 64°; O1-C2-C3-C4 -178°; C2-C3-C4-C5 -101°; C4-C5-O6-H16 162°; C4-C5-C7-C8 -121°; hydrogen bond O6-H···O9 1.90 Å | 0.111
- 5: H10-O1-C2-C3 174°; O1-C2-C3-C4 175°; C2-C3-C4-C5 95°; C4-C5-O6-H16 -3°; C4-C5-C7-C8 -113° | 0.119